Calculated tautomeric equilibria (gas phase, 298.15 K, machine-learned potential, ±1.7 kJ/mol)

tautomer A: tautomer B | ΔH (A to B) (kJ/mol) | ΔG (A to B) (kJ/mol)
COC(=S)CCN: COC(S)=CCN | 62 | 58
COC(=S)CCl: COC(S)=CCl | 55 | 55
COC(=S)COC(C)=O: COC(S)=COC(C)=O | 65 | 61
COC(=S)COC(C)=O: C=C(O)OCC(=S)OC | 112 | 114
COC(=S)COC(C)=O: C=C(O)OC=C(S)OC | 173 | 171
COC(=S)COC(F)(F)F: COC(S)=COC(F)(F)F | 59 | 57
COC(=S)CS: COC(S)=CS | 52 | 52
COC(=S)CS: COC(S)C=S | 72 | 71
COC(=S)Cc1ccc(Cl)cc1: COC(S)=Cc1ccc(Cl)cc1 | 57 | 53
COC(=S)Cc1ccc(OC)cc1: COC(S)=Cc1ccc(OC)cc1 | 53 | 52
COC(=S)Cc1ccccc1: COC(S)=Cc1ccccc1 | 53 | 52